Geometry (computed, gas phase, Å, at the energy minimum)

25
C8H11F3O3
H -1.533 2.699 -2.116
C -1.316 -1.033 -0.338
C 3.100 -1.097 1.218
C -1.253 1.722 -1.716
H -1.873 0.197 1.332
H -1.651 2.411 0.283
C -0.206 -1.831 0.358
C 0.128 0.497 0.833
C -1.318 0.314 0.395
F 3.497 0.086 0.746
F 3.819 -1.390 2.285
H -0.529 -2.156 1.348
H 1.412 -0.636 -0.422
H -2.948 1.468 -0.435
O 0.159 1.563 -1.710
F 3.379 -1.998 0.264
O 1.808 -1.114 1.565
O 0.596 1.468 1.369
C 0.889 -0.793 0.523
H 0.123 -2.703 -0.202
H -2.280 -1.534 -0.293
C -1.863 1.535 -0.335
H -1.624 0.969 -2.408
H -1.056 -0.895 -1.387
H 0.540 2.252 -1.160
SMILES: O=C1[C@@H](CCO)CC[C@@H]1OC(F)(F)F

31
C13H15FO2
C 2.992 -0.330 -0.280
H -2.001 0.750 -2.712
H 1.007 -1.369 -1.614
C 3.588 0.731 1.766
C -1.345 -0.020 -2.308
C 1.285 0.492 1.195
C 1.641 -0.141 0.002
H 1.994 1.412 3.016
C 0.593 -0.575 -0.982
H -1.701 -1.096 1.957
C 0.026 0.525 -1.890
C -0.653 -1.194 -0.347
O -0.637 -2.012 0.544
O -2.180 -0.287 2.163
H -3.455 0.781 -0.750
C -3.174 -0.114 1.170
H 5.029 -0.037 0.390
H 3.281 -0.828 -1.196
H -2.587 -1.478 -1.212
H -3.867 0.626 1.567
H -0.086 1.445 -1.315
C 3.979 0.107 0.597
C 2.257 0.932 2.085
H -1.216 -0.786 -3.074
H -1.962 1.240 0.051
C -2.623 0.394 -0.156
H 0.677 0.741 -2.734
C -1.903 -0.648 -1.026
F 4.532 1.152 2.625
H -3.734 -1.042 1.014
H 0.242 0.628 1.452
SMILES: O=C1[C@@H](CCO)CC[C@H]1c1ccc(F)cc1